Calculated electron affinities of radicals (gas phase, 298.15 K, from a machine-learned potential, ±2 kJ/mol):

radical: anion | electron affinity (kJ/mol)
[O]C(=O)c1ccccc1Cc1ccccc1: O=C([O-])c1ccccc1Cc1ccccc1 | 361.2
CCCO[CH]C(=O)O: CCCO[CH-]C(=O)O | 137.1